Relaxed molecules, calculated positions (Å). Atoms in no particular order

Positions:
H1 -0.296 -0.291 3.846
C2 -0.358 0.233 2.896
H3 0.984 -0.672 -0.275
C4 -0.836 0.185 -2.272
H5 0.752 -1.256 -2.592
O6 1.729 -1.005 1.984
C7 -0.314 0.862 -1.042
O8 1.034 1.074 0.872
H9 -0.604 -1.882 -1.656
H10 -0.580 0.803 -3.136
C11 -0.333 -1.233 -2.488
H12 -1.928 0.184 -2.225
H13 -0.764 -1.653 -3.395
S14 1.276 0.318 2.254
H15 -0.650 1.871 -0.838
H16 -0.725 1.245 3.036
H17 -0.979 -0.321 2.197
O18 2.041 1.218 3.034
C19 0.554 0.315 -0.201

SMILES: CC/C=C/OS(C)(=O)=O

Positions:
C1 -1.055 -2.360 -1.827
Cl2 0.560 0.212 3.325
H3 -1.868 -1.103 1.215
H4 2.928 3.448 0.576
C5 -0.297 -0.083 -1.603
N6 1.332 2.503 0.510
C7 -1.579 -2.308 -0.541
H8 2.447 0.641 1.984
C9 -1.463 -1.142 0.212
C10 -0.826 -0.020 -0.312
H11 -1.300 1.179 1.393
C12 0.755 1.441 0.930
O13 2.666 2.600 0.939
H14 -0.973 2.114 -0.070
H15 -1.146 -3.263 -2.414
C16 -0.413 -1.244 -2.357
H17 1.357 -0.575 1.266
C18 1.419 0.389 1.762
H19 -0.005 -1.279 -3.357
C20 -0.670 1.240 0.505
H21 0.206 0.783 -2.013
H22 -2.077 -3.170 -0.123

SMILES: O/N=C(\CCl)Cc1ccccc1

Positions:
H1 -3.326 -1.715 0.358
H2 -1.823 -3.263 1.425
H3 -0.705 -0.561 1.451
C4 -0.883 0.172 -0.565
H5 -0.380 1.827 0.722
H6 -1.941 0.449 -0.555
H7 1.852 2.739 1.279
C8 -0.087 1.443 -0.258
H9 -0.359 2.191 -1.007
H10 -1.829 -3.061 -0.975
H11 1.276 -1.102 0.600
C12 1.399 1.268 -0.292
C13 2.283 2.030 0.584
O14 0.575 -1.629 0.197
O15 1.990 0.659 0.875
Si16 -1.984 -2.330 0.294
O17 -0.596 -0.294 -1.872
H18 1.815 0.893 -1.220
H19 0.091 -0.964 -1.766
C20 -0.676 -0.970 0.436
H21 3.307 2.217 0.285

SMILES: O[C@H]([SiH3])[C@H](O)C[C@H]1CO1

Positions:
O1 -1.386 -1.459 -1.583
C2 2.274 0.043 -0.064
C3 0.265 -0.460 0.208
H4 1.603 -1.858 -0.916
H5 -1.865 1.385 0.505
H6 -2.466 -0.297 0.723
N7 1.473 -1.042 -0.339
H8 -3.089 0.716 -0.605
S9 -0.945 -0.130 -1.101
C10 1.103 0.768 0.627
H11 -0.221 -1.047 0.988
C12 -2.220 0.485 0.006
H13 0.828 1.706 0.148
H14 1.224 0.903 1.697
O15 3.423 0.288 -0.291

SMILES: C[S@](=O)[C@@H]1CC(=O)N1